Distorted molecules, calculated positions (nm) and forces (kJ/mol/nm, ±9). Atoms in the order of the SMILES, hydrogens last

# C=C[C@H](CC(=O)O)S/C=C\C1CC1

Energy above the relaxed shape: 1093.4 kJ/mol

atom x y z Fx Fy Fz
C1 0.2764 -0.1790 -0.0116 -587 2915 -3966
C2 0.2322 -0.0718 0.0552 -203 -4229 5454
C3 0.1494 0.0433 0.0209 -3242 -14637 -12753
C4 0.2055 0.1386 0.0637 12297 25412 10215
C5 0.3562 0.2086 0.0156 983 -7915 -4249
O6 0.3910 0.1452 -0.0985 -897 4426 4942
O7 0.4616 0.2549 0.1028 -8604 -3327 4831
S8 -0.0065 0.0554 0.0675 -6342 -2364 461
C9 -0.0842 -0.1027 -0.0160 5820 1709 1409
C10 -0.2059 -0.1171 -0.0462 -5914 -359 -1599
C11 -0.3186 -0.0211 -0.0173 -2591 -6386 -2028
C12 -0.4662 -0.0247 -0.1036 3476 743 -3869
C13 -0.4511 -0.0795 0.0282 -2061 3821 2850
H14 0.3215 -0.2677 0.0179 673 -995 1181
H15 0.2800 -0.1632 -0.1263 -292 -518 1641
H16 0.2320 -0.0886 0.1777 123 592 -2782
H17 0.1657 0.0380 -0.1052 -716 519 2541
H18 0.1588 0.2698 0.0588 -33 -3382 -500
H19 0.2269 0.1676 0.1750 -803 -1851 -1196
H20 0.5076 0.2835 0.0387 6437 3423 -6774
H21 -0.0078 -0.1764 -0.0444 -241 454 336
H22 -0.2375 -0.2094 -0.1024 413 809 697
H23 -0.2966 0.0682 0.0104 1352 5258 1860
H24 -0.4445 -0.1018 -0.1877 -850 1814 988
H25 -0.4845 0.0923 -0.1323 -184 -3349 874
H26 -0.4702 -0.1776 0.0588 198 -1482 -312
H27 -0.5206 -0.0120 0.0931 1787 -1100 -253

# C#C[C@H](C=C)C[C@H](C=C)CC

Energy above the relaxed shape: 945.9 kJ/mol

atom x y z Fx Fy Fz
C1 0.2750 0.0722 -0.1548 -5298 -5789 8456
C2 0.2192 -0.0061 -0.0589 2517 5687 -4382
C3 0.1514 -0.0537 0.0675 -846 -1066 -2435
C4 0.2224 -0.1780 0.1059 594 -2997 2772
C5 0.3464 -0.2345 0.0624 -7729 -67 6904
C6 -0.0199 -0.0987 0.0282 10654 8450 -18459
C7 -0.0825 0.0262 -0.0277 -2336 -449 2778
C8 -0.0992 0.1100 0.0931 323 4223 -436
C9 -0.0642 0.2428 0.1032 -1502 -2057 3826
C10 -0.2369 -0.0254 -0.0699 8576 10852 -10576
C11 -0.2949 0.1056 -0.1265 -7812 -6708 3906
H12 0.3342 0.0929 -0.2323 1810 731 -2534
H13 0.1440 0.0109 0.1558 216 401 -689
H14 0.1550 -0.2224 0.1941 1907 281 -1603
H15 0.3637 -0.1837 -0.0123 3509 4106 -7454
H16 0.3739 -0.3269 0.0945 1072 -2050 621
H17 0.0045 -0.1695 -0.0571 -633 363 1119
H18 -0.0408 -0.1363 0.0988 -5907 -8214 16131
H19 -0.0300 0.0977 -0.0951 -150 -1586 -418
H20 -0.1584 0.0845 0.1730 -1243 -1580 1671
H21 -0.0047 0.2783 0.0311 1973 1790 -2536
H22 -0.0748 0.3057 0.2022 -38 -1416 -2140
H23 -0.2041 -0.0731 -0.1560 -327 -1998 -1222
H24 -0.2667 -0.0687 -0.0004 -5287 -6662 10384
H25 -0.4006 0.0551 -0.1780 2031 1601 1134
H26 -0.2541 0.1317 -0.2067 3922 2708 -5844
H27 -0.3356 0.1735 -0.0593 3 1446 1029

# COc1ccc([C@H](Br)CCC=O)cc1

Energy above the relaxed shape: 51.0 kJ/mol

atom x y z Fx Fy Fz
C1 -0.1598 -0.3642 -0.1996 401 -197 1196
O2 -0.1947 -0.2933 -0.0800 -958 -1468 -1002
C3 -0.1097 -0.2039 -0.0336 1805 668 -843
C4 0.0151 -0.1705 -0.0935 -1550 -240 972
C5 0.0954 -0.0754 -0.0364 -858 1373 1853
C6 0.0548 -0.0041 0.0810 -258 -2036 -1502
C7 0.1437 0.0998 0.1356 -718 1447 504
Br8 0.2054 0.0586 0.3180 65 -136 -90
C9 0.0749 0.2387 0.1451 -1813 -1935 -40
C10 0.0101 0.2805 0.0156 -353 1263 -701
C11 0.1045 0.3067 -0.0974 2154 -3 1754
O12 0.2266 0.2998 -0.0836 -1319 14 -534
C13 -0.0704 -0.0431 0.1342 1745 2504 2213
C14 -0.1488 -0.1383 0.0802 -1507 -627 556
H15 -0.2397 -0.4330 -0.2222 -141 -35 118
H16 -0.0654 -0.4172 -0.1857 -117 -165 92
H17 -0.1454 -0.2959 -0.2788 -19 807 -1002
H18 0.0473 -0.2153 -0.1820 311 -727 -1118
H19 0.1860 -0.0474 -0.0827 909 111 -431
H20 0.2318 0.1151 0.0767 501 -382 -224
H21 -0.0066 0.2293 0.2185 298 87 -49
H22 0.1419 0.3098 0.1805 1236 1215 501
H23 -0.0495 0.3766 0.0269 517 -988 3
H24 -0.0586 0.2077 -0.0262 -414 -289 296
H25 0.0603 0.3386 -0.1888 -375 223 -1153
H26 -0.0974 0.0067 0.2313 -31 -591 -1044
H27 -0.2441 -0.1654 0.1279 490 103 -322

# [N-]=[N+]=CC[C@H](O)CC(=O)O

Energy above the relaxed shape: 104.9 kJ/mol

atom x y z Fx Fy Fz
N1 0.1527 -0.0357 0.3445 1545 420 1550
N2 0.0656 -0.0722 0.2829 2400 1134 1419
C3 -0.0253 -0.0974 0.2062 -4651 -2751 -3600
C4 -0.1101 0.0038 0.1390 2411 2154 -1374
C5 -0.0843 0.0137 -0.0154 -1674 3401 -645
O6 -0.1296 -0.1019 -0.0665 -520 -2803 -196
C7 0.0583 0.0497 -0.0584 258 -2999 1588
C8 0.0796 0.0521 -0.2031 -2607 -1615 -2885
O9 -0.0046 0.0077 -0.2870 2426 1368 2114
O10 0.1985 0.0979 -0.2392 238 200 -259
H11 -0.0434 -0.2011 0.1763 322 268 421
H12 -0.2134 0.0015 0.1515 -1664 -821 357
H13 -0.0827 0.1011 0.1779 165 381 246
H14 -0.1549 0.0988 -0.0658 1383 -1153 1563
H15 -0.1262 -0.1038 -0.1617 239 328 -429
H16 0.0934 0.1374 -0.0123 462 1117 561
H17 0.1220 -0.0389 -0.0178 -585 1406 -646
H18 0.2058 0.0911 -0.3357 -149 -32 213

# Cc1ncccc1C(C)(C)C

Energy above the relaxed shape: 35.7 kJ/mol

atom x y z Fx Fy Fz
C1 -0.2126 0.1197 0.0141 -935 700 -5820
C2 -0.1362 0.0228 -0.0725 -28 30 -80
N3 -0.2051 -0.0120 -0.1821 18 -28 -51
C4 -0.1499 -0.0943 -0.2712 6 18 23
C5 -0.0229 -0.1465 -0.2557 -4 -8 -10
C6 0.0485 -0.1110 -0.1421 9 -10 -11
C7 -0.0055 -0.0251 -0.0464 -28 -4 1
C8 0.0754 0.0102 0.0791 9 11 -14
C9 0.0873 0.1621 0.0974 -3 -15 12
C10 0.0119 -0.0544 0.2030 6 4 -7
C11 0.2187 -0.0434 0.0704 -1 23 -8
H12 -0.1861 0.2221 -0.0120 -27 16 -103
H13 -0.1973 0.1083 0.1076 1060 -777 6138
H14 -0.3183 0.1065 -0.0070 -6 19 -80
H15 -0.2105 -0.1186 -0.3575 -3 -7 -3
H16 0.0193 -0.2130 -0.3297 -3 9 12
H17 0.1477 -0.1511 -0.1292 -6 3 2
H18 -0.0077 0.2100 0.1185 -7 5 5
H19 0.1542 0.1831 0.1810 -10 4 -2
H20 0.1296 0.2081 0.0080 -2 2 -4
H21 0.0118 -0.1629 0.1928 -5 3 0
H22 -0.0906 -0.0224 0.2196 -29 28 -12
H23 0.0700 -0.0286 0.2917 -12 -1 -6
H24 0.2215 -0.1521 0.0645 0 -25 3
H25 0.2722 -0.0023 -0.0153 -9 -5 7
H26 0.2724 -0.0141 0.1605 8 8 7

# CP(C)[C@H]1CC[C@H](C(F)F)C1=O

Energy above the relaxed shape: 968.1 kJ/mol

atom x y z Fx Fy Fz
C1 -0.1358 -0.1186 -0.2589 5137 -4952 3065
P2 -0.1125 -0.1271 -0.0751 132 -395 1184
C3 -0.0316 -0.2982 -0.0565 -16277 3242 14956
C4 0.0486 -0.0105 -0.0479 -5248 204 3113
C5 -0.0031 0.1309 -0.0665 1278 -211 4408
C6 -0.0539 0.1953 0.0742 -2871 -5009 -780
C7 0.0265 0.1047 0.1758 -10592 -5954 -4960
C8 0.1257 0.1623 0.2184 15141 10160 7054
F9 0.0940 0.2846 0.3015 -59 -1711 -913
F10 0.2132 0.2449 0.1118 -1845 -2222 1325
C11 0.0977 -0.0421 0.0855 -1175 2919 4714
O12 0.1571 -0.1131 0.1637 -689 224 -2856
H13 -0.0397 -0.1570 -0.2991 -531 744 -367
H14 -0.2021 -0.1941 -0.2754 -2188 -1690 -659
H15 -0.1627 -0.0310 -0.2847 -1790 5772 -2118
H16 0.0143 -0.2998 0.0733 -1434 259 -3546
H17 0.0392 -0.2974 -0.0954 18812 -821 -11209
H18 -0.0967 -0.3777 -0.0511 -1192 -1558 -632
H19 0.1104 -0.0542 -0.1049 4567 -2284 -5139
H20 0.0710 0.1943 -0.0969 2503 1391 -485
H21 -0.0696 0.1468 -0.1379 -3363 -224 -2956
H22 -0.0562 0.3021 0.0635 656 284 780
H23 -0.1693 0.1560 0.0957 2634 1223 -864
H24 -0.0341 0.0616 0.2622 729 424 -1247
H25 0.2162 0.1222 0.2868 -2335 183 -1867